Computed geometry (gas phase, Å, at the energy minimum):

40
C13H19F3N2O3
H -0.27 0.23 2.40
C -0.99 -2.02 0.99
H -1.41 1.37 -1.63
C 2.38 -1.00 -1.33
H -3.13 -1.92 -0.72
H 1.48 0.31 2.42
O -2.31 -1.52 -1.02
H 2.44 -2.02 -0.95
C -3.82 0.31 0.46
H -0.85 1.92 -0.05
C -0.46 -0.17 -0.46
F 1.07 -3.78 1.70
H -4.17 0.06 -0.53
H 1.67 -0.99 -2.15
O 1.18 3.96 -0.96
H -4.45 0.92 1.08
C -0.61 1.26 -0.89
H 0.07 4.47 -2.89
N 0.47 -1.82 0.82
H -1.26 -3.02 0.64
H 0.56 1.54 1.56
N 1.92 1.33 -0.75
H 2.81 -0.02 0.50
C -1.67 -0.95 0.11
C 0.73 3.16 -1.73
C 0.74 1.67 -1.53
C 0.60 0.48 1.80
H 0.80 1.19 -2.51
H -0.20 -0.76 -1.34
F 2.54 -2.19 1.61
H 3.35 -0.71 -1.73
O 0.09 3.51 -2.86
C 1.24 -2.46 1.78
C 2.00 -0.03 -0.22
F 0.95 -2.14 3.07
H 2.04 2.03 -0.02
C 0.69 -0.38 0.53
C -2.63 -0.10 0.90
H -2.30 0.20 1.89
H -1.28 -1.92 2.03

Structure: C=C[C@]1(O)CN(C(F)(F)F)[C@@]2(C)[C@@H](C)N[C@H](C(=O)O)C[C@@H]21

47
C13H23BClN3O6
H -2.46 -1.43 1.67
H -0.02 -1.64 -3.97
H 2.93 -3.22 -1.85
C 4.87 -0.30 -1.87
H -2.13 3.01 -1.69
C -2.33 0.18 4.74
H -2.46 0.56 -1.43
H 1.03 0.24 -0.77
H -0.97 1.06 -0.63
H -3.91 -0.83 3.65
H 0.90 4.62 -2.66
O 0.02 4.33 -2.43
H -2.56 -1.86 4.10
C -2.83 -0.86 3.74
O 0.99 2.26 -2.93
N -0.09 -0.23 1.23
H 0.79 1.33 -3.05
O 3.34 -2.52 -2.37
Cl -1.60 -2.17 -1.43
H -0.46 -0.77 5.19
C -0.66 -0.61 2.52
C 0.76 -0.82 -0.76
C -2.18 -0.64 2.37
H -2.68 1.17 4.44
C -0.81 0.18 4.79
H 5.49 0.58 -1.75
C -0.25 -1.08 -1.92
H 5.35 -1.26 -1.90
O 1.90 -1.63 -0.94
B -0.11 2.98 -2.56
O -0.74 0.10 -2.46
H -2.06 2.21 -3.24
H -0.30 -1.60 2.81
C 3.56 -0.18 -1.97
O 1.75 -1.04 -3.16
C 0.53 -1.75 -3.04
H -0.44 0.96 5.45
C 2.64 -1.36 -2.12
H 0.69 -2.81 -2.82
H -2.51 0.32 1.95
N 0.26 -1.21 0.56
C -1.53 2.33 -2.29
N -0.18 0.37 3.48
C -1.47 0.98 -1.59
H -2.74 -0.02 5.73
H 3.07 0.78 -1.96
H -0.39 1.29 3.13

Structure: C=C[C@]1(O)OC[C@](Cl)(OCCB(O)O)[C@@H](/N=N/[C@@H]2CCCCN2)O1

47
C13H23BClN3O6
H 0.90 2.28 -2.79
N 0.07 -0.26 -2.59
H 4.77 -2.59 4.07
H 1.18 1.07 1.53
C -0.23 -0.51 1.73
C -3.29 0.94 0.35
H -6.62 1.45 0.46
C -0.36 -0.46 3.25
O -1.13 0.30 1.07
C 1.16 -0.01 1.35
C 1.65 1.19 -4.50
H 2.90 1.06 3.72
H -2.91 0.72 -0.65
H -2.73 -0.98 1.20
N 1.19 0.67 -0.78
O -5.70 1.73 0.49
H 0.84 -1.43 -4.19
H -0.13 -1.05 -1.99
O 0.73 -1.11 3.87
H -4.76 -1.27 0.17
O 2.02 0.73 3.91
C 1.66 1.53 -3.02
H 1.82 2.09 -5.10
C 0.33 0.53 -4.88
H -1.25 -0.98 3.59
H -3.08 1.99 0.55
C -2.52 0.08 1.33
H -0.90 -1.12 -4.22
Cl -0.41 -2.25 1.22
B -4.85 0.68 0.38
O -5.40 -0.57 0.27
C 1.35 0.30 -2.20
H -0.40 0.59 3.55
C 3.02 -1.43 4.16
H 0.34 0.22 -5.93
N 1.45 -0.30 -0.05
H 2.47 0.50 -4.72
H 4.12 -1.97 2.45
H -2.75 0.35 2.36
O 2.15 -0.68 2.09
C 1.97 -0.61 3.48
H 2.63 1.93 -2.71
C 4.03 -2.03 3.52
H -0.49 1.25 -4.76
H 2.17 -0.44 -2.27
H 2.91 -1.49 5.23
C 0.07 -0.67 -4.00

Structure: C=C[C@]1(O)OC[C@@](Cl)(OCCB(O)O)[C@H](/N=N/[C@@H]2CCCCN2)O1

42
C15H22FNO3
H 2.29 2.71 2.10
H -5.54 -0.03 -0.99
N 0.60 0.18 0.73
H 3.36 -1.43 1.94
H -2.22 0.01 -4.16
H 3.27 2.04 4.24
O -1.59 -0.18 -1.88
H -3.98 -0.04 -4.05
H 3.91 -0.49 4.16
H 5.63 1.28 4.38
C -3.06 -0.51 -3.70
H 5.38 -0.97 3.33
C -3.01 -0.37 -2.16
C -4.98 0.87 -1.19
H 2.36 0.59 -0.28
H -5.06 -2.20 -3.05
H 4.42 -0.26 1.16
H -2.63 -2.26 -1.22
C -4.02 -2.49 -2.84
H -5.46 1.81 -0.95
C 4.56 -0.26 3.31
C 2.61 0.58 1.95
H 5.79 1.37 2.64
C -1.25 -0.12 -0.59
H 1.91 0.39 2.77
C 3.94 2.18 3.38
C -3.49 -1.73 -1.62
O -1.96 -0.24 0.36
H -3.49 -2.24 -4.96
H -4.20 -1.63 -0.81
C -3.75 0.85 -1.70
C 1.85 0.45 0.67
H -3.23 1.78 -1.89
C -3.12 -2.01 -3.97
H -4.01 -3.57 -2.70
C 3.76 -0.42 2.02
H -2.13 -2.45 -3.86
C 3.12 2.01 2.12
C 5.08 1.17 3.44
O 0.09 0.11 -0.59
H 4.32 3.20 3.42
F 3.93 2.32 1.02

Structure: C=CC1(OC(=O)O/N=C/[C@H]2CCCC[C@H]2F)CCCC1

42
C15H22FNO3
C -4.04 -3.15 -0.88
H -4.22 -0.53 -0.03
H -3.59 -4.36 0.83
C 4.64 2.37 1.30
C -2.92 -2.13 -0.68
H -3.71 -3.91 -1.60
C -3.33 -1.06 0.34
C 2.89 2.13 -0.40
H -2.45 0.76 1.30
C 3.58 3.16 0.53
C -3.73 -1.73 1.65
H 4.18 1.85 2.14
C -4.43 -3.79 0.44
H 2.84 3.66 1.15
O 1.13 0.21 -1.24
H -5.73 -2.20 1.10
C 5.11 1.36 0.26
C 0.85 0.92 -0.32
H -4.91 -2.65 -1.32
H -2.02 -2.63 -0.32
H -5.25 -4.50 0.29
H -2.65 -1.65 -1.62
H -5.09 -3.18 2.42
C 3.30 2.46 -2.87
H 1.87 3.50 -1.75
H 3.07 2.99 -3.79
O -0.31 0.91 0.40
C -2.27 -0.04 0.59
H 4.07 1.70 -2.92
H 4.07 3.91 -0.09
F -4.16 -0.74 2.54
C 2.63 2.73 -1.75
H -2.86 -2.20 2.10
H 5.69 0.54 0.68
H 3.88 0.39 -1.32
H 5.72 1.85 -0.49
O 1.60 1.87 0.23
C -4.84 -2.73 1.46
H 3.32 0.16 0.32
H 5.43 3.01 1.69
C 3.79 0.88 -0.35
N -1.16 -0.14 -0.03

Structure: C=CC1(OC(=O)O/N=C/[C@H]2CCCC[C@@H]2F)CCCC1

35
C13H17F3O2
H -0.51 -1.18 -0.86
C -1.25 1.39 -0.23
H 2.74 1.35 1.39
F 3.91 -1.98 -1.09
C 3.05 -1.32 -1.88
C 2.34 -0.66 0.85
H 2.21 1.57 -0.68
C -1.40 0.19 1.95
C 2.87 0.30 1.60
H -3.40 -0.56 2.38
O -3.44 0.17 0.50
H 0.43 2.42 0.76
H 0.97 1.03 -1.81
H -1.63 1.16 2.41
H -1.38 0.35 -2.14
H -2.66 -1.14 -0.88
C 0.19 1.56 0.14
C -0.61 0.39 0.69
O 1.80 -1.33 -1.43
H 3.47 0.05 2.47
H -1.87 2.06 0.35
H -2.50 1.69 -1.95
C -3.05 -0.12 -0.84
C -2.71 -0.50 1.53
H -3.97 -0.09 -1.42
H -0.00 -1.70 0.74
H 2.49 -1.70 1.11
C -0.00 -0.86 0.05
F 3.06 -1.92 -3.07
C -2.01 0.87 -1.42
H -0.90 -0.43 2.69
C 1.43 -0.45 -0.33
F 3.56 -0.09 -2.04
C 1.28 1.01 -0.76
H -2.50 -1.52 1.21

Structure: C=C[C@]1(OC(F)(F)F)C[C@H]2[C@H]3CCOCC[C@]23C1